## Reaction enthalpies from bond strengths (computed, isolated molecules, 298.15 K, bond dissociation enthalpies in kcal/mol, ±0.5 kcal/mol)

COCC(=O)C=O + ClCl → O=CC(=O)Cl + COCCl; broken C-C in COCC(=O)C=O 77.0, Cl-Cl in ClCl 57.8; formed C-Cl in O=CC(=O)Cl 79.3, C-Cl in COCCl 83.4; ΔH 134.8 - 162.7 = -27.9 kcal/mol

CSC(=O)C(=O)B(O)O + Cl → O=C(SCCl)C(=O)B(O)O + [H][H]; broken C-H in CSC(=O)C(=O)B(O)O 95.4, Cl-H in Cl 103.0; formed C-Cl in O=C(SCCl)C(=O)B(O)O 74.2, H-H in [H][H] 104.1; ΔH 198.4 - 178.3 = 20.1 kcal/mol

CSC(=O)C(=O)C#N + ClCl → N#CC(=O)C(=O)SCCl + Cl; broken C-H in CSC(=O)C(=O)C#N 95.7, Cl-Cl in ClCl 57.8; formed C-Cl in N#CC(=O)C(=O)SCCl 74.0, H-Cl in Cl 103.0; ΔH 153.5 - 177.0 = -23.5 kcal/mol